Relaxed molecules, computed positions (Å). Atoms in the order of the SMILES, hydrogens last

**CC(=O)Nc1ccc(P(C)C)cc1**

Double bond: C2=O3
Aromatic bonds: C5:C6, C5:C13, C6:C7, C7:C8, C8:C12, C12:C13

Angles: C1–C2–O3 122°, C1–C2–N4 114°, O3–C2–N4 124°, C2–N4–C5 129°, N4–C5–C6 117°, N4–C5–C13 123°, C6–C5–C13 119°, C5–C6–C7 120°, C6–C7–C8 121°, C7–C8–P9 118°, C7–C8–C12 118°, P9–C8–C12 124°, C8–P9–C10 101°, C8–P9–C11 100°, C10–P9–C11 99°, C8–C12–C13 122°, C5–C13–C12 119°

C1: at (1.803, -4.428, -1.721)
C2: at (1.074, -3.107, -1.650)
O3: at (0.505, -2.627, -2.608)
N4: at (1.147, -2.504, -0.420)
C5: at (0.639, -1.258, -0.018)
C6: at (0.893, -0.860, 1.295)
C7: at (0.420, 0.356, 1.766)
C8: at (-0.318, 1.209, 0.943)
P9: at (-0.914, 2.791, 1.641)
C10: at (-0.342, 3.969, 0.351)
C11: at (-2.692, 2.711, 1.181)
C12: at (-0.561, 0.794, -0.368)
C13: at (-0.097, -0.419, -0.860)
H14: at (1.728, -4.994, -0.794)
H15: at (2.857, -4.243, -1.927)
H16: at (1.387, -5.005, -2.540)
H17: at (1.648, -3.008, 0.289)
H18: at (1.465, -1.507, 1.950)
H19: at (0.626, 0.650, 2.787)
H20: at (-0.747, 4.957, 0.575)
H21: at (-0.657, 3.678, -0.651)
H22: at (0.745, 4.033, 0.376)
H23: at (-3.163, 3.661, 1.433)
H24: at (-3.180, 1.926, 1.758)
H25: at (-2.841, 2.515, 0.120)
H26: at (-1.130, 1.427, -1.037)
H27: at (-0.296, -0.721, -1.873)

**C=C(/C=C/c1ccccc1)CC**

Double bonds: C1=C2, C3=C4
Aromatic bonds: C5:C6, C5:C10, C6:C7, C7:C8, C8:C9, C9:C10

Angles: C1–C2–C3 119°, C1–C2–C11 123°, C3–C2–C11 118°, C2–C3–C4 125°, C3–C4–C5 126°, C4–C5–C6 123°, C4–C5–C10 119°, C6–C5–C10 118°, C5–C6–C7 121°, C6–C7–C8 120°, C7–C8–C9 119°, C8–C9–C10 120°, C5–C10–C9 121°, C2–C11–C12 115°

C1: at (2.097, -2.044, 1.558)
C2: at (1.305, -0.967, 1.426)
C3: at (0.581, -0.771, 0.173)
C4: at (-0.240, 0.260, -0.092)
C5: at (-0.973, 0.484, -1.340)
C6: at (-1.069, -0.475, -2.356)
C7: at (-1.766, -0.204, -3.524)
C8: at (-2.388, 1.029, -3.705)
C9: at (-2.309, 1.988, -2.702)
C10: at (-1.611, 1.713, -1.532)
C11: at (1.128, 0.057, 2.517)
C12: at (1.919, -0.199, 3.789)
H13: at (2.657, -2.240, 2.460)
H14: at (2.194, -2.754, 0.748)
H15: at (0.748, -1.529, -0.584)
H16: at (-0.383, 1.025, 0.664)
H17: at (-0.607, -1.444, -2.229)
H18: at (-1.831, -0.959, -4.295)
H19: at (-2.930, 1.237, -4.616)
H20: at (-2.790, 2.948, -2.830)
H21: at (-1.553, 2.463, -0.752)
H22: at (1.398, 1.037, 2.113)
H23: at (0.064, 0.121, 2.756)
H24: at (1.630, -1.141, 4.254)
H25: at (2.990, -0.234, 3.590)
H26: at (1.738, 0.598, 4.509)